**Computed geometry and vibrations (gas phase, Å, at the energy minimum)**

O=C(C[C@@H]1[C@H](S)CC[C@@H]1NC(=O)c1nnn[nH]1)c1nn[nH]n1, C10H13N9O2S:

Harmonic vibrations (cm^-1): 28, 33, 47, 59, 66, 83, 97, 111, 116, 118, 152, 164, 194, 208, 224, 232, 274, 281, 298, 361, 372, 402, 492, 496, 543, 562, 590, 608, 640, 647, 648, 691, 731, 738, 742, 778, 801, 810, 828, 845, 876, 910, 952, 967, 990, 1007, 1011, 1019, 1033, 1053, 1073, 1075, 1092, 1100, 1107, 1135, 1152, 1163, 1181, 1215, 1218, 1238, 1252, 1260, 1268, 1273, 1294, 1308, 1312, 1326, 1346, 1348, 1360, 1364, 1400, 1415, 1469, 1475, 1476, 1498, 1518, 1532, 1541, 1608, 1750, 1765, 2706, 3051, 3052, 3061, 3071, 3074, 3097, 3108, 3119, 3127, 3577, 3637, 3647
Zero-point energy: 164.6 kcal/mol
Entropy at 298.15 K (vibrations below 60 cm^-1 counted as 60): 611.0 J/(mol K)
Rotational constants (GHz): 0.499, 0.190, 0.168

35
O=C(C[C@@H]1[C@H](S)CC[C@@H]1NC(=O)c1nnn[nH]1)c1nn[nH]n1
O 0.197 2.435 -0.593
C 0.786 1.386 -0.721
C 1.522 0.721 0.420
C 0.617 0.560 1.644
C 1.357 0.046 2.884
S 2.853 1.005 3.243
C 1.581 -1.448 2.610
C 0.404 -1.871 1.705
C -0.400 -0.585 1.463
N -1.071 -0.604 0.181
C -2.085 0.236 -0.097
O -2.603 1.015 0.683
C -2.520 0.192 -1.516
N -2.143 -0.639 -2.461
N -2.755 -0.206 -3.593
N -3.473 0.844 -3.355
N -3.337 1.100 -2.051
C 0.789 0.688 -2.038
N 1.252 -0.571 -2.223
N 1.006 -0.873 -3.471
N 0.424 0.196 -3.979
N 0.253 1.195 -3.143
H 1.946 -0.229 0.097
H 2.354 1.385 0.667
H 0.116 1.508 1.836
H 0.683 0.166 3.733
H 3.131 0.402 4.404
H 2.533 -1.586 2.099
H 1.625 -2.016 3.537
H -0.219 -2.645 2.147
H 0.775 -2.257 0.754
H -1.169 -0.464 2.226
H -0.722 -1.187 -0.565
H -3.775 1.890 -1.605
H 0.070 0.211 -4.922

O=C(C[C@@H]1C[C@@H](C#COC(=O)[C@H]2CCCCN2)S1)Oc1nnc[nH]1, C15H18N4O4S:

Harmonic vibrations (cm^-1): 6, 15, 23, 30, 35, 41, 56, 75, 86, 100, 105, 138, 146, 199, 216, 235, 252, 278, 294, 304, 339, 360, 386, 390, 398, 429, 448, 461, 479, 506, 540, 549, 577, 610, 670, 678, 694, 697, 709, 712, 758, 778, 805, 823, 829, 835, 859, 879, 885, 915, 929, 937, 944, 957, 962, 982, 1029, 1033, 1041, 1070, 1075, 1078, 1095, 1100, 1127, 1141, 1155, 1164, 1172, 1188, 1212, 1216, 1236, 1249, 1270, 1293, 1303, 1307, 1309, 1322, 1332, 1361, 1367, 1372, 1373, 1385, 1392, 1394, 1398, 1469, 1474, 1480, 1489, 1491, 1494, 1503, 1509, 1543, 1590, 1812, 1853, 2360, 3020, 3022, 3026, 3028, 3045, 3048, 3080, 3083, 3087, 3093, 3094, 3097, 3098, 3129, 3146, 3282, 3516, 3647
Zero-point energy: 208.0 kcal/mol
Entropy at 298.15 K (vibrations below 60 cm^-1 counted as 60): 670.0 J/(mol K)
Rotational constants (GHz): 0.509, 0.071, 0.065

42
O=C(C[C@@H]1C[C@@H](C#COC(=O)[C@H]2CCCCN2)S1)Oc1nnc[nH]1
O 2.235 5.423 3.203
C 1.482 4.488 3.187
C 0.003 4.551 2.943
C -0.472 3.674 1.785
C -0.437 2.142 1.963
C 0.670 1.830 0.926
C 0.315 0.861 -0.090
C -0.034 0.062 -0.916
O -0.366 -0.801 -1.856
C -1.509 -1.554 -1.612
O -2.168 -1.430 -0.628
C -1.703 -2.551 -2.719
C -0.733 -3.725 -2.496
C -0.996 -4.816 -3.528
C -2.462 -5.231 -3.503
C -3.354 -4.011 -3.704
N -3.102 -2.929 -2.758
S 0.682 3.594 0.356
O 1.869 3.200 3.415
C 3.182 2.862 3.451
N 3.556 1.620 3.427
N 4.942 1.637 3.482
C 5.314 2.885 3.532
N 4.231 3.716 3.522
H -0.515 4.251 3.858
H -0.227 5.595 2.746
H -1.451 4.033 1.479
H -1.379 1.691 1.663
H -0.183 1.810 2.966
H 1.622 1.576 1.387
H -1.448 -2.065 -3.664
H 0.297 -3.371 -2.551
H -0.896 -4.123 -1.490
H -0.346 -5.671 -3.340
H -0.745 -4.438 -4.524
H -2.695 -5.693 -2.539
H -2.666 -5.973 -4.277
H -3.193 -3.611 -4.710
H -4.407 -4.279 -3.633
H -3.404 -3.185 -1.826
H 6.329 3.236 3.574
H 4.162 4.718 3.498